One bond to hydrogen stretched or pressed, calculated positions (Å) and forces (kJ/mol/Å, ±0.9). Atoms in the order of the SMILES, hydrogens last

molecule,bond,relaxed length (Å),length (Å),"force on H, away from its neighbour (kJ/mol/Å)",energy above the relaxed shape (kJ/mol)
OC/C=C/C=C\C=C/C1CCC1,C10–H23,1.090,1.309,-374.2,50.3
CN(/C=C/[S@@](C)=O)Cc1ccc(C#N)cc1,C6–H23,1.088,1.306,-388.8,51.9
CSc1cccnc1C1CC1,C10–H19,1.079,0.951,647.4,37.0
CC(C)COCCl,C2–H11,1.093,1.006,348.6,13.9
O=C(O)[C@@H](Nc1ccncc1)[N+](=O)[O-],C4–H16,1.088,1.305,-386.2,51.4
CO/C=C/c1cccc([SiH3])c1,C1–H13,1.091,1.418,-418.2,93.1
O/C(=C\C(F)F)CC1CC1,C10–H19,1.080,1.189,-269.0,16.3

OC/C=C/C=C\C=C/C1CCC1

Positions:
O1 -1.798 5.717 -1.422
C2 -2.400 4.434 -1.559
C3 -2.103 3.554 -0.390
C4 -1.445 2.389 -0.489
C5 -1.134 1.555 0.655
C6 -0.459 0.385 0.634
C7 0.069 -0.268 -0.547
C8 0.763 -1.421 -0.559
C9 1.146 -2.261 0.603
C10 2.630 -2.691 0.743
C11 2.141 -4.059 1.261
C12 0.790 -3.771 0.572
H13 -0.860 5.580 -1.268
H14 -3.469 4.631 -1.635
H15 -2.080 3.947 -2.483
H16 -2.417 3.917 0.583
H17 -1.133 2.057 -1.472
H18 -1.476 1.927 1.615
H19 -0.300 -0.108 1.585
H20 -0.113 0.209 -1.501
H21 1.092 -1.797 -1.524
H22 0.808 -1.831 1.544
H23 3.181 -2.804 -0.439
H24 3.273 -2.088 1.381
H25 2.037 -4.054 2.345
H26 2.690 -4.947 0.961
H27 0.789 -4.137 -0.455
H28 -0.129 -4.084 1.064

Forces:
O1 1.8 0.4 -0.1
C2 -1.0 0.6 1.6
C3 1.2 0.6 -0.7
C4 -1.0 0.2 1.3
C5 1.4 -0.6 0.8
C6 -2.1 2.0 2.4
C7 1.2 -2.2 -0.1
C8 -3.6 1.9 0.2
C9 10.9 -6.9 -23.4
C10 128.1 -29.9 -289.4
C11 3.4 -2.1 -18.4
C12 -0.2 -2.2 -0.2
H13 -2.0 -0.1 -0.5
H14 0.3 -0.7 -0.3
H15 0.1 -0.6 -0.9
H16 -0.7 0.1 0.7
H17 1.0 -0.4 -1.4
H18 0.6 -0.3 -1.1
H19 -0.5 0.8 -1.6
H20 -0.3 0.6 -0.2
H21 1.2 -1.0 2.3
H22 3.5 1.7 4.2
H23 -156.9 33.9 338.0
H24 10.9 -1.0 -18.0
H25 2.4 3.7 1.6
H26 -0.9 -0.2 0.6
H27 0.5 1.3 0.8
H28 0.7 0.6 1.0

CN(/C=C/[S@@](C)=O)Cc1ccc(C#N)cc1

Positions:
C1 1.625 -1.130 -0.876
N2 1.056 0.186 -1.057
C3 1.246 1.108 -0.064
C4 2.019 0.980 1.028
S5 2.059 2.342 2.149
C6 3.751 2.868 1.838
O7 1.190 3.402 1.575
C8 -0.201 0.246 -1.788
C9 -1.326 -0.493 -1.099
C10 -1.809 -0.047 0.133
C11 -2.814 -0.740 0.790
C12 -3.351 -1.893 0.212
C13 -4.391 -2.615 0.887
N14 -5.228 -3.201 1.432
C15 -2.880 -2.345 -1.019
C16 -1.869 -1.643 -1.664
H17 2.695 -1.039 -0.701
H18 1.470 -1.713 -1.781
H19 1.175 -1.663 -0.032
H20 0.728 2.052 -0.195
H21 2.544 0.084 1.327
H22 4.429 2.054 2.090
H23 3.982 3.903 2.600
H24 3.830 3.134 0.786
H25 -0.460 1.297 -1.911
H26 -0.044 -0.177 -2.781
H27 -1.396 0.845 0.586
H28 -3.188 -0.394 1.742
H29 -3.301 -3.237 -1.460
H30 -1.501 -1.995 -2.619

Forces:
C1 -0.5 0.2 -2.5
N2 -0.2 1.9 3.4
C3 -2.3 1.7 -7.2
C4 8.2 -1.3 1.3
S5 0.9 16.5 11.3
C6 52.0 265.5 203.0
O7 0.0 -4.0 -0.2
C8 -1.2 -1.2 -0.1
C9 0.9 2.1 -1.2
C10 -1.2 -0.2 2.6
C11 0.6 0.2 -0.9
C12 0.6 1.8 1.2
C13 2.6 1.4 -1.9
N14 -2.9 -1.8 1.8
C15 0.1 -1.3 -0.6
C16 -0.6 -1.7 -0.6
H17 1.6 0.1 0.4
H18 0.1 0.4 1.0
H19 -0.8 -0.9 1.0
H20 0.4 -0.7 -0.1
H21 -0.8 0.9 0.0
H22 5.8 11.5 10.9
H23 -67.8 -308.0 -227.4
H24 3.7 16.6 5.1
H25 0.2 0.3 0.2
H26 0.1 0.1 0.3
H27 0.0 0.3 0.0
H28 0.0 -0.1 -0.5
H29 0.2 0.3 -0.2
H30 0.1 -0.3 -0.3

CSc1cccnc1C1CC1

Positions:
C1 2.504 -0.996 1.008
S2 0.958 -1.397 1.854
C3 -0.176 -1.190 0.509
C4 -0.768 -2.319 -0.050
C5 -1.659 -2.172 -1.104
C6 -1.907 -0.890 -1.568
N7 -1.359 0.204 -1.041
C8 -0.517 0.074 -0.009
C9 0.044 1.326 0.544
C10 0.482 2.404 -0.422
C11 -0.748 2.601 0.399
H12 2.484 0.023 0.628
H13 2.683 -1.694 0.195
H14 3.297 -1.090 1.747
H15 -0.520 -3.295 0.343
H16 -2.136 -3.027 -1.560
H17 -2.582 -0.725 -2.399
H18 0.618 1.211 1.450
H19 0.355 2.206 -1.343
H20 1.369 2.966 -0.171
H21 -1.694 2.511 -0.110
H22 -0.708 3.295 1.224

Forces:
C1 1.4 0.2 0.8
S2 -0.8 0.3 -0.5
C3 1.8 -0.2 1.2
C4 -2.7 -0.4 -2.0
C5 1.5 -2.7 1.4
C6 -1.7 2.4 -0.9
N7 0.3 0.3 -1.6
C8 2.5 3.1 0.5
C9 -1.7 0.5 7.6
C10 87.5 132.1 607.8
C11 1.1 0.1 6.7
H12 -0.1 0.0 0.1
H13 0.1 -0.5 -0.3
H14 -1.0 0.3 -0.6
H15 0.4 -0.6 0.4
H16 0.4 0.6 0.3
H17 0.3 -0.7 0.1
H18 -1.2 0.4 -0.2
H19 -86.5 -134.0 -627.4
H20 -2.2 -0.7 7.0
H21 1.0 0.9 -0.7
H22 -0.4 -1.3 0.2

CC(C)COCCl

Positions:
C1 0.275 -1.421 1.632
C2 -0.490 -0.558 0.635
C3 -1.137 -1.409 -0.449
C4 0.448 0.471 0.042
O5 -0.300 1.346 -0.797
C6 0.468 2.257 -1.470
Cl7 1.153 3.540 -0.385
H8 -0.386 -2.154 2.089
H9 0.714 -0.818 2.426
H10 1.080 -1.964 1.134
H11 -1.209 -0.055 1.126
H12 -1.830 -2.128 -0.013
H13 -0.375 -1.969 -0.996
H14 -1.681 -0.792 -1.161
H15 1.228 -0.020 -0.555
H16 0.932 1.054 0.829
H17 1.336 1.803 -1.949
H18 -0.162 2.777 -2.181

Forces:
C1 4.7 -2.0 -5.3
C2 232.7 -164.2 -158.8
C3 7.4 -4.9 -5.6
C4 10.3 -3.4 -4.0
O5 -1.2 2.4 -0.9
C6 -1.2 -1.6 -0.7
Cl7 0.0 0.4 0.0
H8 -0.8 -0.7 0.6
H9 0.7 0.5 1.3
H10 0.4 -0.6 1.0
H11 -249.6 173.3 170.8
H12 -0.3 0.2 0.4
H13 -2.1 -0.3 -0.3
H14 -0.9 0.4 -0.1
H15 0.1 1.2 0.5
H16 -0.5 -0.4 -0.4
H17 -0.6 0.5 0.6
H18 1.0 -0.8 0.9

O=C(O)[C@@H](Nc1ccncc1)[N+](=O)[O-]

Positions:
O1 -0.035 3.258 0.968
C2 0.489 2.834 -0.022
O3 1.115 3.570 -0.941
C4 0.499 1.360 -0.403
N5 0.004 0.606 0.657
C6 -0.108 -0.774 0.595
C7 0.445 -1.530 -0.436
C8 0.311 -2.914 -0.385
N9 -0.320 -3.579 0.580
C10 -0.854 -2.834 1.556
C11 -0.778 -1.455 1.613
N12 -0.383 1.257 -1.685
O13 -1.585 1.309 -1.517
O14 0.204 1.130 -2.743
H15 1.040 4.495 -0.672
H16 1.675 0.987 -0.827
H17 -0.624 1.102 1.270
H18 0.960 -1.079 -1.271
H19 0.739 -3.514 -1.177
H20 -1.371 -3.376 2.337
H21 -1.228 -0.914 2.435

Forces:
O1 -0.7 -1.4 1.8
C2 16.0 -4.3 -9.5
O3 -2.3 4.5 2.9
C4 297.3 -105.6 -91.4
N5 12.7 7.0 -22.5
C6 -1.6 -3.1 -1.6
C7 0.8 -1.0 -1.6
C8 1.8 -0.3 -0.6
N9 -0.2 0.6 0.5
C10 -0.7 -0.7 -0.3
C11 -0.2 -0.4 2.5
N12 29.0 -13.2 -6.9
O13 1.3 2.7 5.3
O14 -6.8 2.1 -4.3
H15 -0.8 -3.2 -1.2
H16 -347.5 113.7 124.3
H17 3.9 2.7 2.1
H18 -1.6 -0.4 0.5
H19 -0.6 -0.3 -0.2
H20 0.1 0.6 0.2
H21 0.0 -0.2 -0.2

CO/C=C/c1cccc([SiH3])c1

Positions:
C1 1.399 3.789 -1.319
O2 0.143 3.393 -1.838
C3 -0.347 2.223 -1.374
C4 0.230 1.391 -0.498
C5 -0.383 0.133 -0.054
C6 -1.758 -0.114 -0.127
C7 -2.283 -1.330 0.289
C8 -1.449 -2.318 0.800
C9 -0.072 -2.098 0.906
Si10 1.060 -3.418 1.570
C11 0.437 -0.868 0.478
H12 1.624 4.749 -1.771
H13 2.405 2.851 -1.663
H14 1.355 3.891 -0.234
H15 -1.307 2.015 -1.823
H16 1.215 1.605 -0.107
H17 -2.427 0.655 -0.487
H18 -3.348 -1.500 0.229
H19 -1.877 -3.256 1.131
H20 1.433 -4.385 0.518
H21 0.383 -4.158 2.654
H22 2.294 -2.793 2.088
H23 1.501 -0.673 0.555

Forces:
C1 204.9 -230.3 -103.7
O2 60.6 6.6 13.3
C3 -9.7 -8.5 3.1
C4 4.4 -2.4 2.8
C5 0.4 -1.3 -0.4
C6 -2.0 -2.2 0.4
C7 1.7 2.7 -1.1
C8 1.6 -1.5 1.1
C9 -1.0 2.9 -2.0
Si10 1.5 -0.7 1.8
C11 0.0 0.7 0.6
H12 17.8 -19.3 -12.2
H13 -293.8 278.5 105.1
H14 18.5 -26.9 -5.2
H15 0.6 0.7 -0.2
H16 -2.0 1.3 -1.6
H17 0.3 0.9 -0.5
H18 -1.3 -0.3 0.0
H19 -0.7 -0.3 0.4
H20 0.0 0.1 -0.6
H21 0.2 0.0 -0.1
H22 -1.0 -0.1 -0.5
H23 -1.0 -0.5 -0.4

O/C(=C\C(F)F)CC1CC1

Positions:
O1 1.778 0.332 -1.763
C2 0.746 0.340 -0.889
C3 0.189 1.430 -0.339
C4 0.564 2.843 -0.577
F5 -0.365 3.479 -1.348
F6 1.756 2.957 -1.258
C7 0.303 -1.061 -0.597
C8 -0.920 -1.188 0.264
C9 -0.782 -1.120 1.758
C10 -1.097 -2.430 1.089
H11 2.072 1.236 -1.912
H12 -0.624 1.285 0.353
H13 0.670 3.425 0.337
H14 0.149 -1.556 -1.559
H15 1.143 -1.578 -0.126
H16 -1.824 -0.766 -0.154
H17 0.215 -0.987 2.152
H18 -1.565 -0.639 2.325
H19 -0.235 -3.247 1.041
H20 -2.093 -2.828 1.200

Forces:
O1 -0.7 -0.2 0.3
C2 1.4 0.3 -0.4
C3 2.5 2.2 -2.1
C4 -1.6 0.5 -0.1
F5 1.8 -1.1 1.2
F6 -0.7 -0.1 0.1
C7 0.1 2.0 0.2
C8 5.5 -7.4 -2.3
C9 4.0 -5.2 0.5
C10 187.2 -165.6 -10.0
H11 0.1 0.3 0.3
H12 -2.2 0.0 1.9
H13 0.1 -0.4 -1.3
H14 -0.8 -0.7 -0.3
H15 -0.4 -0.6 0.7
H16 -1.8 -0.1 -0.8
H17 -0.2 1.3 0.2
H18 -0.5 -1.1 1.1
H19 -196.4 183.5 10.5
H20 2.6 -7.7 0.2